Vibrations, calculated (isolated molecules, harmonic)

O/N=C\Nc1ccnnc1, C5H6N4O:

Frequencies (harmonic, cm-1): 42, 64, 138, 215, 261, 351, 385, 414, 515, 528, 579, 589, 666, 740, 755, 839, 886, 900, 917, 945, 983, 1012, 1061, 1120, 1199, 1226, 1307, 1329, 1336, 1361, 1403, 1479, 1533, 1614, 1636, 1732, 3166, 3192, 3217, 3250, 3625, 3864
Zero-point energy: 74.9 kcal/mol
Entropy at 298.15 K (vibrations below 60 cm^-1 counted as 60): 388.9 J/(mol K)
Rotational constants (GHz): 4.632, 0.668, 0.584

O/N=C\Nc1cnncn1, C4H5N5O:

Frequencies (harmonic, cm-1): 63, 92, 136, 200, 261, 356, 376, 424, 522, 567, 596, 616, 663, 765, 797, 904, 907, 918, 952, 990, 1005, 1057, 1183, 1210, 1292, 1296, 1316, 1354, 1379, 1462, 1535, 1593, 1621, 1729, 3178, 3205, 3262, 3633, 3863
Zero-point energy: 67.6 kcal/mol
Entropy at 298.15 K (vibrations below 60 cm^-1 counted as 60): 383.7 J/(mol K)
Rotational constants (GHz): 4.749, 0.693, 0.605

O/N=C\Nc1ncncn1, C4H5N5O:

Frequencies (harmonic, cm-1): 65, 100, 141, 199, 258, 356, 365, 464, 556, 566, 608, 642, 706, 746, 836, 910, 921, 965, 990, 1011, 1049, 1172, 1185, 1223, 1282, 1316, 1351, 1384, 1426, 1449, 1556, 1613, 1624, 1733, 3192, 3194, 3261, 3629, 3862
Zero-point energy: 68.5 kcal/mol
Entropy at 298.15 K (vibrations below 60 cm^-1 counted as 60): 380.9 J/(mol K)
Rotational constants (GHz): 4.776, 0.711, 0.619